# Reaction enthalpies from bond strengths, computed (isolated molecules, 298.15 K, bond dissociation enthalpies in kJ/mol, ±3 kJ/mol)

NS(=O)(=O)C1(O)OCC(C(=O)O)CCC1CCl + CCl (chloromethane) -> C (methane) + NS(=O)(=O)C1(O)OC(Cl)C(C(=O)O)CCC1CCl; broken H-C in NS(=O)(=O)C1(O)OCC(C(=O)O)CCC1CCl 414, C-Cl in CCl (chloromethane) 350; formed H-C in C (methane) 438, C-Cl in NS(=O)(=O)C1(O)OC(Cl)C(C(=O)O)CCC1CCl 338; ΔH 764 - 776 = -12 kJ/mol